# Calculated isomers (isolated molecules, 298.15 K)

## C8H16FNO2 (±0.9 kJ/mol)

isomer	relative enthalpy (kJ/mol)
OC[C@H]1CC[C@@H]([C@@H](O)F)CCN1	0
OC[C@H]1CC[C@@H]([C@H](O)F)CCN1	2
OC[C@H]1CC[C@H]([C@@H](O)F)CCN1	3
OC[C@H]1CC[C@H]([C@H](O)F)CCN1	8

## C10H11F3O (±3 kJ/mol)

isomer	relative enthalpy (kJ/mol)
Cc1ccc([C@H](O)CC(F)(F)F)cc1	0
CC(=O)C[C@@H]1C=C[C@H](C(F)(F)F)C=C1	84
COc1ccc([C@H](F)CC(F)F)cc1	91
C=C/C=C(\C(=O)C1CCC1)C(F)(F)F	208

## C4H9NO (±0.7 kJ/mol)

isomer	relative enthalpy (kJ/mol)
C/C=N/COC	0
C/C=N\COC	14

## C9H18N2O2S (±1 kJ/mol)

isomer	relative enthalpy (kJ/mol)
C=C[C@H]1[C@H](NC)CCC[C@@H]1S(N)(=O)=O	0
C=C[C@H]1[C@H](NC)CCC[C@H]1S(N)(=O)=O	4
C=C[C@H]1[C@@H](NC)CCC[C@H]1S(N)(=O)=O	6
C=C[C@@H]1[C@H](NC)CCC[C@H]1S(N)(=O)=O	8

## C15H17NO (±3 kJ/mol)

isomer	relative enthalpy (kJ/mol)
CC(C)(C)c1ccc2cccc(C(N)=O)c2c1	0
Cc1ccc(C[C@](N)(O)c2ccccc2)cc1	69
CC(C)c1cc(CO)cc(-c2ccccc2)n1	95
CC(C)c1cccc(OCc2ccccc2)n1	103
N#Cc1ccc([C@H]2CCC=C[C@@H]2CCO)cc1	168
N#Cc1ccc([C@H](CC=O)CC2CCC2)cc1	222
CN(COc1ccc2ccccc2c1)C1CC1	232
C#CC[C@H](C=C)N/C=C/c1ccc(OC)cc1	437

## C4H3ClN2 (±0.7 kJ/mol)

isomer	relative enthalpy (kJ/mol)
N#C/C=C\C=N\Cl	0
N#C/C=C/C=N/Cl	1
N#C/C=C\C=N/Cl	6
N#C/C=C/C=N\Cl	7

## C5H10O2S (±0.8 kJ/mol)

isomer	relative enthalpy (kJ/mol)
OC[C@H](CS)[C@H]1CO1	0
OC[C@H](CS)[C@@H]1CO1	2

## C12H21N (±1 kJ/mol)

isomer	relative enthalpy (kJ/mol)
C1CC[C@H]2NC[C@]23CCCC[C@@H]3C1	0
C1CC[C@H]2NC[C@]23CCCC[C@H]3C1	1
C1CC[C@H]2NC[C@@]23CCCC[C@H]3C1	9
C1CC[C@H]2NC[C@@]23CCCC[C@@H]3C1	61